## Electron affinities of radicals (computed, isolated molecules, 298.15 K, ±2 kJ/mol)

radical: anion, electron affinity (kJ/mol)
C#CC1CCC[N]CC1: C#CC1CCC[N-]CC1, 93.8
[CH2]C(=O)Nc1cc(NC(C)=O)cc(N(C)C)c1: [CH2-]C(=O)Nc1cc(NC(C)=O)cc(N(C)C)c1, 193.6
[CH2]C(=O)Nc1ccc(Cl)nc1: [CH2-]C(=O)Nc1ccc(Cl)nc1, 220.8
NCC1C[CH]C(=O)C(C(N)=O)C1: NCC1C[CH-]C(=O)C(C(N)=O)C1, 221.6
COC(=O)c1ccc(C[O])cc1: COC(=O)c1ccc(C[O-])cc1, 230.0
[O]Cc1cncc(F)c1: [O-]Cc1cncc(F)c1, 245.9
NCC1CCC(=O)[C](C(N)=O)C1: NCC1CCC(=O)[C-](C(N)=O)C1, 253.9
CC(=O)[N]c1cc(NC(C)=O)cc(N(C)C)c1: CC(=O)[N-]c1cc(NC(C)=O)cc(N(C)C)c1, 270.3
[C]#CC1CCCNCC1: [C-]#CC1CCCNCC1, 284.5
CC(=O)[N]c1ccc(Cl)nc1: CC(=O)[N-]c1ccc(Cl)nc1, 302.6
[NH]C(=O)C1CC(CN)CCC1=O: [NH-]C(=O)C1CC(CN)CCC1=O, 323.1
CC(=O)OCOP([O])(=O)O: CC(=O)OCOP(=O)([O-])O, 438.9